Calculated geometry and vibrations (isolated molecules, Å, at the energy minimum)

CCc1cccc([C@H](C)[C@]2([C@H](O)[C@@H]3CC[C@@H](NC)CC3)CCN2)c1, C21H34N2O

Frequencies (harmonic, cm-1): 12, 29, 32, 54, 63, 75, 90, 92, 118, 130, 143, 163, 181, 198, 212, 221, 230, 238, 251, 261, 266, 282, 299, 321, 343, 350, 367, 388, 392, 404, 425, 461, 467, 474, 493, 527, 536, 579, 607, 631, 639, 700, 730, 732, 741, 774, 789, 801, 804, 816, 822, 889, 905, 912, 915, 923, 933, 946, 961, 977, 990, 992, 993, 1011, 1016, 1017, 1038, 1051, 1054, 1068, 1074, 1076, 1088, 1094, 1100, 1103, 1122, 1125, 1127, 1137, 1153, 1166, 1173, 1177, 1186, 1193, 1203, 1220, 1228, 1242, 1247, 1256, 1269, 1273, 1290, 1294, 1306, 1325, 1330, 1333, 1336, 1342, 1344, 1351, 1364, 1368, 1378, 1382, 1384, 1393, 1401, 1404, 1411, 1412, 1433, 1457, 1473, 1484, 1489, 1492, 1493, 1495, 1497, 1503, 1504, 1505, 1508, 1512, 1516, 1524, 1530, 1532, 1631, 1650, 2987, 2991, 2996, 3002, 3007, 3008, 3013, 3030, 3033, 3037, 3041, 3041, 3043, 3071, 3078, 3080, 3082, 3087, 3088, 3104, 3104, 3117, 3118, 3118, 3118, 3128, 3163, 3166, 3174, 3180, 3195, 3510, 3510, 3775
Zero-point energy: 14.255 eV
Entropy at 298.15 K (vibrations below 60 cm^-1 counted as 60): 686.0 J/(mol K)
Rotational constants (GHz): 0.385, 0.136, 0.120

58
CCc1cccc([C@H](C)[C@]2([C@H](O)[C@@H]3CC[C@@H](NC)CC3)CCN2)c1 C21H34N2O
C 5.383 0.087 -1.550
C 5.294 -1.170 -0.687
C 4.015 -1.215 0.105
C 4.003 -0.948 1.473
C 2.806 -0.958 2.180
C 1.608 -1.217 1.521
C 1.591 -1.471 0.147
C 0.288 -1.748 -0.576
C 0.330 -3.150 -1.187
C -0.046 -0.660 -1.621
C -0.186 0.761 -1.027
O 1.096 1.350 -0.822
C -1.049 0.894 0.232
C -2.454 0.310 0.084
C -3.261 0.469 1.370
C -3.366 1.935 1.797
N -4.100 2.168 3.034
C -5.484 1.722 3.016
C -1.974 2.534 1.922
C -1.158 2.362 0.646
C -1.201 -0.943 -2.624
C -0.229 -0.499 -3.728
N 0.895 -0.640 -2.775
C 2.808 -1.484 -0.540
H 6.315 0.111 -2.114
H 4.556 0.125 -2.258
H 5.332 0.983 -0.932
H 5.356 -2.053 -1.326
H 6.144 -1.211 -0.004
H 4.933 -0.741 1.986
H 2.804 -0.767 3.244
H 0.681 -1.231 2.079
H -0.505 -1.732 0.176
H 0.700 -3.863 -0.451
H -0.658 -3.481 -1.502
H 0.992 -3.168 -2.052
H -0.637 1.383 -1.808
H 1.556 0.835 -0.149
H -0.542 0.359 1.042
H -2.971 0.833 -0.728
H -2.418 -0.743 -0.196
H -2.776 -0.092 2.178
H -4.254 0.039 1.234
H -3.904 2.478 1.009
H -3.606 1.728 3.801
H -6.007 2.233 2.207
H -5.963 2.006 3.950
H -5.619 0.644 2.876
H -2.062 3.588 2.187
H -1.456 2.038 2.752
H -0.164 2.786 0.771
H -1.638 2.918 -0.168
H -2.103 -0.352 -2.501
H -1.466 -1.993 -2.695
H -0.406 0.527 -4.055
H -0.149 -1.141 -4.604
H 1.519 0.158 -2.736
H 2.805 -1.690 -1.602

C[C@H]1CN[C@H](NC(=O)c2cccnc2)C[C@H]2CC[C@@H]21, C15H21N3O

Frequencies (harmonic, cm-1): 26, 28, 43, 74, 88, 120, 153, 174, 201, 232, 248, 252, 288, 306, 316, 364, 375, 393, 411, 427, 441, 480, 503, 515, 567, 626, 642, 702, 712, 722, 755, 762, 822, 830, 844, 856, 882, 886, 905, 936, 946, 953, 964, 986, 989, 1007, 1015, 1024, 1042, 1058, 1066, 1094, 1105, 1120, 1127, 1140, 1158, 1161, 1191, 1198, 1216, 1219, 1243, 1260, 1264, 1269, 1273, 1279, 1296, 1307, 1320, 1344, 1347, 1363, 1370, 1387, 1406, 1407, 1418, 1432, 1450, 1485, 1488, 1496, 1502, 1506, 1508, 1510, 1526, 1554, 1617, 1640, 1720, 2996, 3008, 3014, 3026, 3027, 3035, 3054, 3056, 3072, 3075, 3083, 3103, 3107, 3113, 3124, 3153, 3178, 3203, 3216, 3557, 3650
Zero-point energy: 9.455 eV
Entropy at 298.15 K (vibrations below 60 cm^-1 counted as 60): 548.7 J/(mol K)
Rotational constants (GHz): 0.779, 0.186, 0.175

40
C[C@H]1CN[C@H](NC(=O)c2cccnc2)C[C@H]2CC[C@@H]21 C15H21N3O
C 0.130 -4.018 -0.194
C 0.603 -2.587 -0.415
C -0.565 -1.592 -0.390
N -0.979 -1.211 0.965
C -0.457 0.047 1.478
N -0.602 1.165 0.540
C -1.825 1.606 0.170
O -2.857 1.117 0.612
C -1.864 2.732 -0.814
C -3.026 3.494 -0.898
C -3.072 4.537 -1.808
C -1.959 4.773 -2.609
N -0.845 4.040 -2.562
C -0.814 3.042 -1.676
C 1.004 -0.039 1.910
C 1.893 -0.694 0.876
C 3.354 -1.065 1.215
C 3.150 -2.374 0.416
C 1.631 -2.191 0.627
H -0.531 -4.347 -0.997
H -0.416 -4.084 0.748
H 0.974 -4.707 -0.146
H 1.063 -2.514 -1.406
H -1.426 -2.041 -0.888
H -0.300 -0.705 -0.976
H -1.986 -1.129 0.988
H -1.073 0.285 2.345
H 0.215 1.652 0.220
H -3.860 3.250 -0.255
H -3.950 5.160 -1.902
H -1.963 5.582 -3.328
H 0.093 2.448 -1.683
H 1.355 0.965 2.168
H 1.044 -0.637 2.822
H 1.874 -0.154 -0.078
H 3.460 -1.268 2.281
H 4.143 -0.385 0.899
H 3.619 -3.281 0.791
H 3.416 -2.240 -0.633
H 1.351 -2.632 1.588

C[C@H]1CN[C@@H](NC(=O)c2cccnc2)C[C@H]2CC[C@H]21, C15H21N3O

Frequencies (harmonic, cm-1): 28, 32, 38, 63, 106, 128, 152, 175, 216, 226, 227, 238, 283, 310, 316, 333, 376, 395, 413, 432, 464, 489, 506, 527, 566, 612, 627, 665, 710, 720, 750, 756, 779, 842, 843, 864, 888, 902, 928, 946, 950, 955, 965, 978, 989, 1015, 1023, 1042, 1043, 1050, 1061, 1085, 1101, 1124, 1126, 1138, 1166, 1173, 1194, 1205, 1214, 1222, 1232, 1254, 1266, 1269, 1276, 1281, 1292, 1295, 1322, 1338, 1364, 1369, 1381, 1389, 1396, 1408, 1418, 1427, 1450, 1480, 1486, 1499, 1503, 1504, 1508, 1512, 1518, 1544, 1617, 1640, 1719, 3000, 3008, 3028, 3031, 3040, 3048, 3059, 3062, 3068, 3084, 3099, 3101, 3110, 3111, 3126, 3162, 3177, 3202, 3215, 3529, 3637
Zero-point energy: 9.457 eV
Entropy at 298.15 K (vibrations below 60 cm^-1 counted as 60): 549.2 J/(mol K)
Rotational constants (GHz): 1.037, 0.159, 0.145

40
C[C@H]1CN[C@@H](NC(=O)c2cccnc2)C[C@H]2CC[C@H]21 C15H21N3O
C 4.246 1.471 1.061
C 2.995 0.744 0.576
C 1.844 0.996 1.552
N 0.746 0.032 1.560
C 0.166 -0.362 0.285
N -1.157 -0.873 0.608
C -1.857 -1.634 -0.263
O -1.414 -1.953 -1.358
C -3.216 -2.077 0.182
C -4.126 -2.479 -0.791
C -5.387 -2.891 -0.392
C -5.685 -2.899 0.967
N -4.819 -2.539 1.917
C -3.611 -2.138 1.516
C 0.115 0.791 -0.711
C 1.360 0.853 -1.583
C 1.504 2.211 -2.309
C 2.462 2.669 -1.186
C 2.695 1.176 -0.855
H 4.058 2.544 1.136
H 4.556 1.116 2.043
H 5.076 1.329 0.369
H 3.198 -0.334 0.577
H 1.441 1.997 1.390
H 2.240 0.998 2.569
H 1.042 -0.801 2.051
H 0.699 -1.190 -0.195
H -1.592 -0.483 1.426
H -3.825 -2.461 -1.829
H -6.128 -3.204 -1.112
H -6.662 -3.213 1.312
H -2.922 -1.878 2.311
H -0.741 0.629 -1.366
H -0.059 1.729 -0.178
H 1.381 -0.038 -2.211
H 0.592 2.785 -2.463
H 2.025 2.106 -3.259
H 1.922 3.185 -0.392
H 3.328 3.266 -1.464
H 3.509 0.819 -1.492

C#Cc1csc(C(C)=O)n1, C7H5NOS

Frequencies (harmonic, cm-1): 60, 109, 110, 123, 190, 194, 330, 398, 430, 489, 492, 541, 607, 624, 633, 677, 691, 737, 793, 887, 946, 966, 1046, 1084, 1160, 1307, 1315, 1404, 1465, 1475, 1480, 1520, 1750, 2178, 3057, 3130, 3173, 3260, 3461
Zero-point energy: 2.746 eV
Entropy at 298.15 K (vibrations below 60 cm^-1 counted as 60): 408.4 J/(mol K)
Rotational constants (GHz): 2.317, 0.789, 0.591

15
C#Cc1csc(C(C)=O)n1 C7H5NOS
C 2.327 -1.064 2.865
C 1.389 -0.953 2.116
C 0.271 -0.832 1.239
C -0.906 -1.528 1.371
S -1.993 -1.110 0.131
C -0.807 -0.026 -0.494
C -1.105 0.773 -1.712
C -0.030 1.702 -2.191
O -2.182 0.646 -2.256
N 0.316 0.025 0.167
H 3.156 -1.154 3.522
H -1.156 -2.246 2.133
H 0.226 2.408 -1.403
H 0.874 1.136 -2.412
H -0.381 2.223 -3.075

O=C(Oc1cccnn1)[C@]12CCCCN[C@H]1OCCC2, C14H19N3O3

Frequencies (harmonic, cm-1): 21, 30, 50, 91, 111, 132, 148, 174, 194, 216, 225, 256, 304, 315, 334, 354, 385, 406, 423, 442, 463, 496, 527, 536, 548, 612, 632, 637, 681, 725, 754, 771, 788, 812, 838, 860, 875, 883, 904, 910, 921, 953, 954, 972, 1002, 1008, 1014, 1032, 1052, 1063, 1066, 1073, 1110, 1117, 1126, 1135, 1141, 1184, 1200, 1210, 1220, 1232, 1241, 1256, 1274, 1284, 1295, 1313, 1321, 1345, 1361, 1368, 1379, 1385, 1396, 1405, 1412, 1418, 1431, 1452, 1465, 1484, 1492, 1495, 1498, 1502, 1511, 1521, 1522, 1611, 1624, 1793, 2984, 3012, 3016, 3038, 3041, 3047, 3049, 3055, 3058, 3085, 3089, 3091, 3099, 3103, 3112, 3196, 3211, 3225, 3552
Zero-point energy: 8.962 eV
Entropy at 298.15 K (vibrations below 60 cm^-1 counted as 60): 544.5 J/(mol K)
Rotational constants (GHz): 0.707, 0.216, 0.198

39
O=C(Oc1cccnn1)[C@]12CCCCN[C@H]1OCCC2 C14H19N3O3
O 0.767 -1.788 0.989
C 0.717 -0.618 0.720
O 0.711 0.353 1.675
C 0.638 -0.067 2.986
C -0.455 -0.813 3.426
C -0.472 -1.107 4.766
C 0.590 -0.632 5.541
N 1.599 0.076 5.052
N 1.621 0.360 3.745
C 0.683 -0.063 -0.693
C 0.563 1.462 -0.740
C -0.777 2.087 -0.357
C -1.860 1.832 -1.401
C -2.582 0.499 -1.246
N -1.738 -0.590 -0.742
C -0.473 -0.833 -1.377
O -0.518 -0.556 -2.766
C 0.643 -1.046 -3.421
C 1.897 -0.367 -2.902
C 1.991 -0.510 -1.386
H -1.222 -1.128 2.734
H -1.271 -1.679 5.213
H 0.641 -0.824 6.603
H 1.350 1.869 -0.106
H 0.788 1.780 -1.760
H -1.102 1.742 0.625
H -0.617 3.163 -0.274
H -1.410 1.887 -2.393
H -2.616 2.617 -1.353
H -3.040 0.240 -2.205
H -3.386 0.609 -0.517
H -2.279 -1.442 -0.765
H -0.246 -1.896 -1.237
H 0.712 -2.130 -3.265
H 0.497 -0.859 -4.482
H 1.883 0.683 -3.194
H 2.773 -0.820 -3.369
H 2.828 0.068 -0.993
H 2.170 -1.558 -1.134

O=C(Oc1cccnn1)[C@]12CCCCN[C@@H]1OCCC2, C14H19N3O3

Frequencies (harmonic, cm-1): 16, 26, 47, 75, 98, 117, 154, 182, 204, 230, 252, 290, 300, 332, 350, 372, 385, 388, 400, 452, 469, 476, 518, 529, 554, 583, 628, 639, 646, 739, 750, 766, 804, 811, 826, 842, 877, 882, 888, 897, 926, 956, 961, 974, 1001, 1009, 1014, 1031, 1044, 1065, 1066, 1093, 1109, 1120, 1125, 1140, 1159, 1171, 1180, 1192, 1212, 1218, 1247, 1249, 1268, 1278, 1283, 1302, 1330, 1339, 1362, 1372, 1380, 1385, 1393, 1400, 1405, 1414, 1429, 1435, 1465, 1483, 1484, 1493, 1495, 1501, 1502, 1510, 1527, 1610, 1624, 1809, 2980, 2985, 3015, 3024, 3028, 3030, 3035, 3056, 3063, 3074, 3080, 3085, 3096, 3107, 3116, 3197, 3211, 3223, 3582
Zero-point energy: 8.947 eV
Entropy at 298.15 K (vibrations below 60 cm^-1 counted as 60): 545.2 J/(mol K)
Rotational constants (GHz): 0.566, 0.250, 0.215

39
O=C(Oc1cccnn1)[C@]12CCCCN[C@@H]1OCCC2 C14H19N3O3
O 1.704 -1.078 1.170
C 0.899 -0.367 0.640
O 0.226 0.607 1.330
C 0.485 0.673 2.685
C -0.042 -0.296 3.535
C 0.215 -0.115 4.871
C 0.965 1.008 5.232
N 1.431 1.895 4.364
N 1.186 1.718 3.060
C 0.525 -0.361 -0.829
C 1.179 0.885 -1.468
C 0.474 1.464 -2.699
C -0.696 2.387 -2.356
C -1.947 1.687 -1.830
N -1.754 0.794 -0.697
C -1.012 -0.386 -1.004
O -1.520 -1.482 -0.256
C -1.149 -2.709 -0.874
C 0.359 -2.891 -0.904
C 1.052 -1.653 -1.470
H -0.613 -1.122 3.138
H -0.143 -0.804 5.621
H 1.206 1.213 6.265
H 1.253 1.680 -0.723
H 2.204 0.610 -1.727
H 0.152 0.669 -3.378
H 1.213 2.047 -3.251
H -0.352 3.111 -1.611
H -0.978 2.962 -3.242
H -2.682 2.439 -1.542
H -2.400 1.099 -2.632
H -1.383 1.275 0.109
H -1.193 -0.595 -2.067
H -1.633 -3.497 -0.302
H -1.556 -2.726 -1.894
H 0.720 -3.072 0.107
H 0.606 -3.769 -1.504
H 2.129 -1.722 -1.324
H 0.870 -1.578 -2.546